Conformers (calculated, gas phase, atoms numbered as in the SMILES, hydrogens last, ±0.004 eV)

CC(=O)C[C@H]1COC(=O)[C@H]1c1ccc(F)cc1

conformer	shape	energy above the lowest (eV)
1	C1-C2-C4-C5 170°; C2-C4-C5-C6 177°; C8-C10-C11-C12 -148°	0.000
2	C1-C2-C4-C5 169°; C2-C4-C5-C6 178°; C8-C10-C11-C12 -145°	0.000
3	C1-C2-C4-C5 -178°; C2-C4-C5-C6 71°; C8-C10-C11-C12 -162°	0.017
4	C1-C2-C4-C5 147°; C2-C4-C5-C6 160°; C8-C10-C11-C12 18°	0.020
5	C1-C2-C4-C5 -178°; C2-C4-C5-C6 65°; C8-C10-C11-C12 35°	0.058

CC(=O)N[C@H]1C(=O)OC[C@H]1CC#N

conformer	shape	energy above the lowest (eV)
1	C1-C2-N4-C5 -170°; C2-N4-C5-C6 175°; C9-C10-C11-C12 -63°	0.000
2	C1-C2-N4-C5 -172°; C2-N4-C5-C6 174°; C9-C10-C11-C12 59°	0.043
3	C1-C2-N4-C5 172°; C2-N4-C5-C6 -49°; C9-C10-C11-C12 180°	0.076